## Isomers, computed (isolated molecules, 298.15 K, ±0.9 kJ/mol)

### C8H14O2S

isomer	ΔH relative to the lowest isomer listed (kJ/mol)
C1CO[C@H]2CCCSO[C@@H]2C1	0
C1CSO[C@H]2CCCO[C@H]2C1	3

### C6H8O3

isomer	ΔH relative to the lowest isomer listed (kJ/mol)
CC(=O)[C@H]1C[C@@H]1C(=O)O	0
CC(=O)[C@H]1C[C@H]1C(=O)O	20

### C5H5F3O2

isomer	ΔH relative to the lowest isomer listed (kJ/mol)
O=C/C=C/COC(F)(F)F	0
O=C/C=C\COC(F)(F)F	6

### C9H12N2O

isomer	ΔH relative to the lowest isomer listed (kJ/mol)
C#CCC/N=C(\CCC#N)OC	0
C#CCC/N=C(/CCC#N)OC	15